## Conformers of CO[C@@H]1CCCC[C@@H]1CC[C@H]1CCC[C@@H]([N+](=O)[O-])N1, computed (isolated molecules, atoms numbered as in the SMILES, hydrogens last, ±0.004 eV)

| conformer | shape | energy above the lowest (eV) |
| --- | --- | --- |
| 1 | C1-O2-C3-C4 -72°; C7-C8-C9-C10 58°; C8-C9-C10-C11 52°; C9-C10-C11-C12 62°; C14-C15-N16-O17 170°; O2 on C3 axial; C9 on C8 equatorial; C10 on C11 axial; N16 on C15 axial | 0.000 |
| 2 | C1-O2-C3-C4 -68°; C7-C8-C9-C10 -45°; C8-C9-C10-C11 -170°; C9-C10-C11-C12 69°; C14-C15-N16-O17 -10°; O2 on C3 axial; C9 on C8 equatorial; C10 on C11 axial; N16 on C15 axial | 0.016 |
| 3 | C1-O2-C3-C4 -68°; C7-C8-C9-C10 67°; C8-C9-C10-C11 171°; C9-C10-C11-C12 62°; C14-C15-N16-O17 86°; O2 on C3 axial; C9 on C8 equatorial; C10 on C11 equatorial; N16 on C15 equatorial | 0.019 |
| 4 | C1-O2-C3-C4 -74°; C7-C8-C9-C10 64°; C8-C9-C10-C11 57°; C9-C10-C11-C12 56°; C14-C15-N16-O17 86°; O2 on C3 equatorial; C9 on C8 axial; C10 on C11 equatorial; N16 on C15 equatorial | 0.064 |
| 5 | C1-O2-C3-C4 -74°; C7-C8-C9-C10 98°; C8-C9-C10-C11 -61°; C9-C10-C11-C12 178°; C14-C15-N16-O17 -90°; O2 on C3 equatorial; C9 on C8 axial; C10 on C11 equatorial; N16 on C15 equatorial | 0.084 |